Bonds broken and formed (computed, gas phase, 298.15 K, bond dissociation enthalpies in kJ/mol, ±2 kJ/mol)

FC1CNCCO1 + BrBr -> Br + FC1CN(Br)CCO1
Broken: H-N in FC1CNCCO1 392.9, Br-Br in BrBr 192.5
Formed: H-Br in Br 364.7, N-Br in FC1CN(Br)CCO1 189.3
ΔH = 585.4 - 554.0 = 31.4 kJ/mol